## Computed interaction energies of C#CCCCC and acetic acid, CC(=O)O, C···H (gas phase, molecules kept rigid in the shapes that they have in contact, zero with the same shapes far apart, from a machine-learned potential, ±0.004 eV)

distance (Å): energy (eV)
- 1.87: -0.134
- 2.07: -0.275
- 2.27: -0.307
- 2.47: -0.290
- 2.67: -0.255
- 2.97: -0.196
- 3.27: -0.145
- 3.77: -0.088
- 4.27: -0.054
- 5.27: -0.023
- 6.27: -0.011
- 8.27: -0.004